Isomers (computed, gas phase, 298.15 K):

C16H21NO2 (±0.8 kcal/mol):

isomer,ΔH relative to the lowest isomer listed (kcal/mol)
C[C@H]1CC[C@H]2[C@@H]1CCO[C@H]2C(=O)Nc1ccccc1,0.0
O=C(c1cccnc1)[C@H]1CCCC[C@H]2CCOC[C@@H]21,21.9

C10H12N2O3 (±0.7 kcal/mol):

isomer,ΔH relative to the lowest isomer listed (kcal/mol)
NCc1cccc(NC(=O)CC(=O)O)c1,0.0
COC(=O)CNC(=O)c1cccc(N)c1,5.2
CC(=O)OCN(C=O)Cc1ccncc1,15.5
COC[C@H]1N[C@@H]1c1ccc([N+](=O)[O-])cc1,119.3
CC(=O)NN(Cc1ccccc1)C(=O)O,16.4
CN(/C=C/[N+](=O)[O-])COc1ccccc1,109.1

C12H10O3 (±0.7 kcal/mol):

isomer,ΔH relative to the lowest isomer listed (kcal/mol)
O=C(O)[C@H](c1ccccc1)c1ccco1,3.7
C=Cc1cc2ccc(OC(C)=O)cc2o1,10.8
C=C/C=C(\C(=O)O)C(=O)c1ccccc1,11.1
C=Cc1cc2ccc(C(=O)OC)cc2o1,9.2
C#CCOC(=O)c1cccc(C(C)=O)c1,36.2
O=C(O)c1cocc1Cc1ccccc1,0.0

C11H17NO2 (±0.6 kcal/mol):

isomer,ΔH relative to the lowest isomer listed (kcal/mol)
CC(C)C[C@](N)(O)Oc1ccccc1,0.0
CO/C(CC(C)C)=N/Cc1ccco1,29.1
C=C[C@H](C[C@@H](C=C)[C@@H]1CO1)NC(C)=O,48.0
COc1ccc(COCN(C)C)cc1,34.2
COc1ccc(C[C@H](O)N(C)C)cc1,22.8

C5H8O4 (±0.4 kcal/mol):

isomer,ΔH relative to the lowest isomer listed (kcal/mol)
O=C(O)COC[C@H]1CO1,23.7
CC(=O)OCOCC=O,4.2
COC(=O)COCC=O,13.3
O=CCOCCC(=O)O,0.0

C11H22N2O3S3 (±0.3 kcal/mol):

isomer,ΔH relative to the lowest isomer listed (kcal/mol)
NS(=O)(=O)[C@]1(CS[C@H]2CCCNCC2)CCOCS1,0.0
NS(=O)(=O)[C@]1(CS[C@@H]2CCCNCC2)CCOCS1,3.0